**Enthalpies of isomers, computed (isolated molecules, 298.15 K)**

**C18H32N2O4 (±4 kJ/mol)**

isomer,enthalpy above the lowest of these (kJ/mol)
NC[C@H]1C[C@H](C(=O)N[C@@H]2OC[C@@H](CCO)CO2)C[C@H]2CCCC[C@H]12,0.0
C=C[C@H]1[C@H]([C@H](O[C@]23NCO[C@H]2C[C@H]3CO)C(C)C)CCN[C@@H]1CO,228.7

**C8H16O3Si (±0.9 kJ/mol)**

isomer,enthalpy above the lowest of these (kJ/mol)
COC(=O)C/C(O)=C/[Si](C)(C)C,0.0
COC(=O)C/C(O)=C\[Si](C)(C)C,6.9

**C7H16N2 (±0.8 kJ/mol)**

isomer,enthalpy above the lowest of these (kJ/mol)
C[C@H]1C[C@@H](N)CC[C@@H]1N,0.0
C[C@H]1C[C@@H](N)CC[C@H]1N,4.4
C[C@H]1C[C@H](N)CC[C@@H]1N,4.5
C[C@H]1C[C@H](N)CC[C@H]1N,9.8